Calculated reaction thermochemistry (isolated molecules, 298.15 K, from a machine-learned potential, ±0.03 eV)

| reaction | reaction enthalpy (eV) | Gibbs energy of reaction (eV) |
| --- | --- | --- |
| NC(=O)c1nc2ccc(Br)cc2[nH]1 + Cl → NC(=O)c1nc2ccc(Cl)cc2[nH]1 + Br | 0.048 | 0.048 |
| NC(=O)c1nc2ccc(Br)cc2[nH]1 + O[N+](=O)[O-] → NC(=O)c1nc2cc([N+](=O)[O-])c(Br)cc2[nH]1 + O | -0.955 | -0.906 |
| NC(=O)c1nc2ccc(Br)cc2[nH]1 + ClCl → NC(=O)c1nc2c(Cl)cc(Br)cc2[nH]1 + Cl | -1.198 | -1.177 |
| NC(=O)c1nc2ccc(Br)cc2[nH]1 + ClCl → NC(=O)c1nc2cc(Cl)c(Br)cc2[nH]1 + Cl | -1.138 | -1.114 |
| NC(=O)c1nc2ccc(Br)cc2[nH]1 + C → Cc1nc2ccc(Br)cc2[nH]1 + NC=O | 0.467 | 0.335 |
| NC(=O)c1nc2ccc(Br)cc2[nH]1 + O[N+](=O)[O-] → NC(=O)c1nc2c([N+](=O)[O-])cc(Br)cc2[nH]1 + O | -1.057 | -0.996 |
| NC(=O)c1nc2ccc(Br)cc2[nH]1 + O → N + O=C(O)c1nc2ccc(Br)cc2[nH]1 | 0.233 | 0.248 |